Bond dissociation enthalpy by substituent, computed (isolated molecules, 298.15 K, machine-learned potential, ±2 kJ/mol)

{"substituent": "dimethylphosphino", "molecule": "CP(C)C1CCC(=O)N1", "product": "CP(C)C1C[CH]C(=O)N1 + [H]", "bond_dissociation_enthalpy_kj_per_mol": 395.5}
{"substituent": "hydroxymethyl", "molecule": "O=C1CCC(CO)N1", "product": "O=C1[CH]CC(CO)N1 + [H]", "bond_dissociation_enthalpy_kj_per_mol": 396.2}
{"substituent": "methylthio", "molecule": "CSC1CCC(=O)N1", "product": "CSC1C[CH]C(=O)N1 + [H]", "bond_dissociation_enthalpy_kj_per_mol": 396.5}
{"substituent": "methylsulfonyl", "molecule": "CS(=O)(=O)C1CCC(=O)N1", "product": "CS(=O)(=O)C1C[CH]C(=O)N1 + [H]", "bond_dissociation_enthalpy_kj_per_mol": 397.6}
{"substituent": "dimethylamino", "molecule": "CN(C)C1CCC(=O)N1", "product": "CN(C)C1C[CH]C(=O)N1 + [H]", "bond_dissociation_enthalpy_kj_per_mol": 397.7}
{"substituent": "dihydroxyboryl", "molecule": "O=C1CCC(B(O)O)N1", "product": "O=C1[CH]CC(B(O)O)N1 + [H]", "bond_dissociation_enthalpy_kj_per_mol": 398.3}
{"substituent": "difluoromethyl", "molecule": "O=C1CCC(C(F)F)N1", "product": "O=C1[CH]CC(C(F)F)N1 + [H]", "bond_dissociation_enthalpy_kj_per_mol": 398.5}
{"substituent": "cyclobutyl", "molecule": "O=C1CCC(C2CCC2)N1", "product": "O=C1[CH]CC(C2CCC2)N1 + [H]", "bond_dissociation_enthalpy_kj_per_mol": 398.8}
{"substituent": "benzyl", "molecule": "O=C1CCC(Cc2ccccc2)N1", "product": "O=C1[CH]CC(Cc2ccccc2)N1 + [H]", "bond_dissociation_enthalpy_kj_per_mol": 399.0}
{"substituent": "cyanomethyl", "molecule": "N#CCC1CCC(=O)N1", "product": "N#CCC1C[CH]C(=O)N1 + [H]", "bond_dissociation_enthalpy_kj_per_mol": 399.3}
{"substituent": "ethyl", "molecule": "CCC1CCC(=O)N1", "product": "CCC1C[CH]C(=O)N1 + [H]", "bond_dissociation_enthalpy_kj_per_mol": 399.3}
{"substituent": "H", "molecule": "O=C1CCCN1", "product": "O=C1[CH]CCN1 + [H]", "bond_dissociation_enthalpy_kj_per_mol": 399.4}
{"substituent": "allyl", "molecule": "C=CCC1CCC(=O)N1", "product": "C=CCC1C[CH]C(=O)N1 + [H]", "bond_dissociation_enthalpy_kj_per_mol": 399.6}
{"substituent": "cyclopropyl", "molecule": "O=C1CCC(C2CC2)N1", "product": "O=C1[CH]CC(C2CC2)N1 + [H]", "bond_dissociation_enthalpy_kj_per_mol": 399.6}
{"substituent": "carboxymethyl", "molecule": "O=C(O)CC1CCC(=O)N1", "product": "O=C(O)CC1C[CH]C(=O)N1 + [H]", "bond_dissociation_enthalpy_kj_per_mol": 399.7}
{"substituent": "silyl", "molecule": "O=C1CCC([SiH3])N1", "product": "O=C1[CH]CC([SiH3])N1 + [H]", "bond_dissociation_enthalpy_kj_per_mol": 399.8}
{"substituent": "4-methylphenyl", "molecule": "Cc1ccc(C2CCC(=O)N2)cc1", "product": "Cc1ccc(C2C[CH]C(=O)N2)cc1 + [H]", "bond_dissociation_enthalpy_kj_per_mol": 399.9}
{"substituent": "4-aminophenyl", "molecule": "Nc1ccc(C2CCC(=O)N2)cc1", "product": "Nc1ccc(C2C[CH]C(=O)N2)cc1 + [H]", "bond_dissociation_enthalpy_kj_per_mol": 399.9}
{"substituent": "propargyl", "molecule": "C#CCC1CCC(=O)N1", "product": "C#CCC1C[CH]C(=O)N1 + [H]", "bond_dissociation_enthalpy_kj_per_mol": 400.0}
{"substituent": "phenyl", "molecule": "O=C1CCC(c2ccccc2)N1", "product": "O=C1[CH]CC(c2ccccc2)N1 + [H]", "bond_dissociation_enthalpy_kj_per_mol": 400.0}
{"substituent": "4-fluorophenyl", "molecule": "O=C1CCC(c2ccc(F)cc2)N1", "product": "O=C1[CH]CC(c2ccc(F)cc2)N1 + [H]", "bond_dissociation_enthalpy_kj_per_mol": 400.0}
{"substituent": "2-thienyl", "molecule": "O=C1CCC(c2cccs2)N1", "product": "O=C1[CH]CC(c2cccs2)N1 + [H]", "bond_dissociation_enthalpy_kj_per_mol": 400.0}
{"substituent": "4-pyridyl", "molecule": "O=C1CCC(c2ccncc2)N1", "product": "O=C1[CH]CC(c2ccncc2)N1 + [H]", "bond_dissociation_enthalpy_kj_per_mol": 400.0}
{"substituent": "fluoromethyl", "molecule": "O=C1CCC(CF)N1", "product": "O=C1[CH]CC(CF)N1 + [H]", "bond_dissociation_enthalpy_kj_per_mol": 400.0}
{"substituent": "amino", "molecule": "NC1CCC(=O)N1", "product": "NC1C[CH]C(=O)N1 + [H]", "bond_dissociation_enthalpy_kj_per_mol": 400.1}
{"substituent": "4-(trifluoromethyl)phenyl", "molecule": "O=C1CCC(c2ccc(C(F)(F)F)cc2)N1", "product": "O=C1[CH]CC(c2ccc(C(F)(F)F)cc2)N1 + [H]", "bond_dissociation_enthalpy_kj_per_mol": 400.2}
{"substituent": "acetamido", "molecule": "CC(=O)NC1CCC(=O)N1", "product": "CC(=O)NC1C[CH]C(=O)N1 + [H]", "bond_dissociation_enthalpy_kj_per_mol": 400.3}
{"substituent": "formyl", "molecule": "O=CC1CCC(=O)N1", "product": "O=CC1C[CH]C(=O)N1 + [H]", "bond_dissociation_enthalpy_kj_per_mol": 400.5}
{"substituent": "4-cyanophenyl", "molecule": "N#Cc1ccc(C2CCC(=O)N2)cc1", "product": "N#Cc1ccc(C2C[CH]C(=O)N2)cc1 + [H]", "bond_dissociation_enthalpy_kj_per_mol": 400.6}
{"substituent": "acetyl", "molecule": "CC(=O)C1CCC(=O)N1", "product": "CC(=O)C1C[CH]C(=O)N1 + [H]", "bond_dissociation_enthalpy_kj_per_mol": 400.9}
{"substituent": "propynyl", "molecule": "CC#CC1CCC(=O)N1", "product": "CC#CC1C[CH]C(=O)N1 + [H]", "bond_dissociation_enthalpy_kj_per_mol": 401.0}
{"substituent": "ethynyl", "molecule": "C#CC1CCC(=O)N1", "product": "C#CC1C[CH]C(=O)N1 + [H]", "bond_dissociation_enthalpy_kj_per_mol": 401.3}
{"substituent": "trifluoromethyl", "molecule": "O=C1CCC(C(F)(F)F)N1", "product": "O=C1[CH]CC(C(F)(F)F)N1 + [H]", "bond_dissociation_enthalpy_kj_per_mol": 401.3}
{"substituent": "hydroxy", "molecule": "O=C1CCC(O)N1", "product": "O=C1[CH]CC(O)N1 + [H]", "bond_dissociation_enthalpy_kj_per_mol": 401.7}
{"substituent": "fluoro", "molecule": "O=C1CCC(F)N1", "product": "O=C1[CH]CC(F)N1 + [H]", "bond_dissociation_enthalpy_kj_per_mol": 402.2}
{"substituent": "chloro", "molecule": "O=C1CCC(Cl)N1", "product": "O=C1[CH]CC(Cl)N1 + [H]", "bond_dissociation_enthalpy_kj_per_mol": 402.2}
{"substituent": "methoxy", "molecule": "COC1CCC(=O)N1", "product": "COC1C[CH]C(=O)N1 + [H]", "bond_dissociation_enthalpy_kj_per_mol": 402.5}
{"substituent": "2-furyl", "molecule": "O=C1CCC(c2ccco2)N1", "product": "O=C1[CH]CC(c2ccco2)N1 + [H]", "bond_dissociation_enthalpy_kj_per_mol": 402.6}
{"substituent": "trifluoromethoxy", "molecule": "O=C1CCC(OC(F)(F)F)N1", "product": "O=C1[CH]CC(OC(F)(F)F)N1 + [H]", "bond_dissociation_enthalpy_kj_per_mol": 402.6}
{"substituent": "nitro", "molecule": "O=C1CCC([N+](=O)[O-])N1", "product": "O=C1[CH]CC([N+](=O)[O-])N1 + [H]", "bond_dissociation_enthalpy_kj_per_mol": 402.9}

{"substituent": "2-thienyl", "molecule": "CSC(Nc1cccs1)C(=O)O", "product": "CS[CH]C(=O)O + [NH]c1cccs1", "bond_dissociation_enthalpy_kj_per_mol": 211.3}
{"substituent": "dimethylamino", "molecule": "CSC(NN(C)C)C(=O)O", "product": "CS[CH]C(=O)O + CN(C)[NH]", "bond_dissociation_enthalpy_kj_per_mol": 213.7}
{"substituent": "4-(trifluoromethyl)phenyl", "molecule": "CSC(Nc1ccc(C(F)(F)F)cc1)C(=O)O", "product": "CS[CH]C(=O)O + [NH]c1ccc(C(F)(F)F)cc1", "bond_dissociation_enthalpy_kj_per_mol": 255.0}
{"substituent": "aminomethyl", "molecule": "CSC(NCN)C(=O)O", "product": "CS[CH]C(=O)O + [NH]CN", "bond_dissociation_enthalpy_kj_per_mol": 291.0}
{"substituent": "cyanomethyl", "molecule": "CSC(NCC#N)C(=O)O", "product": "CS[CH]C(=O)O + N#CC[NH]", "bond_dissociation_enthalpy_kj_per_mol": 294.9}
{"substituent": "H", "molecule": "CSC(N)C(=O)O", "product": "CS[CH]C(=O)O + [NH2]", "bond_dissociation_enthalpy_kj_per_mol": 306.5}

{"substituent": "carbamoyl", "molecule": "NCc1ccc(C(N)=O)cn1", "product": "NCc1c[c]c(C(N)=O)cn1 + [H]", "bond_dissociation_enthalpy_kj_per_mol": 461.9}
{"substituent": "tert-butyl", "molecule": "CC(C)(C)c1ccc(CN)nc1", "product": "CC(C)(C)c1[c]cc(CN)nc1 + [H]", "bond_dissociation_enthalpy_kj_per_mol": 462.5}
{"substituent": "dimethylamino", "molecule": "CN(C)c1ccc(CN)nc1", "product": "CN(C)c1[c]cc(CN)nc1 + [H]", "bond_dissociation_enthalpy_kj_per_mol": 462.8}
{"substituent": "methylthio", "molecule": "CSc1ccc(CN)nc1", "product": "CSc1[c]cc(CN)nc1 + [H]", "bond_dissociation_enthalpy_kj_per_mol": 464.9}
{"substituent": "isopropyl", "molecule": "CC(C)c1ccc(CN)nc1", "product": "CC(C)c1[c]cc(CN)nc1 + [H]", "bond_dissociation_enthalpy_kj_per_mol": 464.9}
{"substituent": "vinyl", "molecule": "C=Cc1ccc(CN)nc1", "product": "C=Cc1[c]cc(CN)nc1 + [H]", "bond_dissociation_enthalpy_kj_per_mol": 466.1}
{"substituent": "acetyl", "molecule": "CC(=O)c1ccc(CN)nc1", "product": "CC(=O)c1[c]cc(CN)nc1 + [H]", "bond_dissociation_enthalpy_kj_per_mol": 466.2}
{"substituent": "aminomethyl", "molecule": "NCc1ccc(CN)nc1", "product": "NCc1[c]cc(CN)nc1 + [H]", "bond_dissociation_enthalpy_kj_per_mol": 466.5}
{"substituent": "ethyl", "molecule": "CCc1ccc(CN)nc1", "product": "CCc1[c]cc(CN)nc1 + [H]", "bond_dissociation_enthalpy_kj_per_mol": 466.5}
{"substituent": "H", "molecule": "2-aminomethylpyridine, NCc1ccccn1", "product": "NCc1c[c]ccn1 + [H]", "bond_dissociation_enthalpy_kj_per_mol": 466.5}
{"substituent": "methyl", "molecule": "Cc1ccc(CN)nc1", "product": "Cc1[c]cc(CN)nc1 + [H]", "bond_dissociation_enthalpy_kj_per_mol": 466.8}
{"substituent": "amino", "molecule": "NCc1ccc(N)cn1", "product": "NCc1c[c]c(N)cn1 + [H]", "bond_dissociation_enthalpy_kj_per_mol": 467.5}
{"substituent": "cyclopropyl", "molecule": "NCc1ccc(C2CC2)cn1", "product": "NCc1c[c]c(C2CC2)cn1 + [H]", "bond_dissociation_enthalpy_kj_per_mol": 467.7}
{"substituent": "phenyl", "molecule": "NCc1ccc(-c2ccccc2)cn1", "product": "NCc1c[c]c(-c2ccccc2)cn1 + [H]", "bond_dissociation_enthalpy_kj_per_mol": 467.9}
{"substituent": "methoxy", "molecule": "COc1ccc(CN)nc1", "product": "COc1[c]cc(CN)nc1 + [H]", "bond_dissociation_enthalpy_kj_per_mol": 468.2}
{"substituent": "benzyl", "molecule": "NCc1ccc(Cc2ccccc2)cn1", "product": "NCc1c[c]c(Cc2ccccc2)cn1 + [H]", "bond_dissociation_enthalpy_kj_per_mol": 469.0}
{"substituent": "mercapto", "molecule": "NCc1ccc(S)cn1", "product": "NCc1c[c]c(S)cn1 + [H]", "bond_dissociation_enthalpy_kj_per_mol": 469.9}
{"substituent": "formyl", "molecule": "NCc1ccc(C=O)cn1", "product": "NCc1c[c]c(C=O)cn1 + [H]", "bond_dissociation_enthalpy_kj_per_mol": 470.5}
{"substituent": "hydroxymethyl", "molecule": "NCc1ccc(CO)cn1", "product": "NCc1c[c]c(CO)cn1 + [H]", "bond_dissociation_enthalpy_kj_per_mol": 470.6}
{"substituent": "hydroxy", "molecule": "NCc1ccc(O)cn1", "product": "NCc1c[c]c(O)cn1 + [H]", "bond_dissociation_enthalpy_kj_per_mol": 470.9}
{"substituent": "acetamido", "molecule": "CC(=O)Nc1ccc(CN)nc1", "product": "CC(=O)Nc1[c]cc(CN)nc1 + [H]", "bond_dissociation_enthalpy_kj_per_mol": 472.4}
{"substituent": "acetoxy", "molecule": "CC(=O)Oc1ccc(CN)nc1", "product": "CC(=O)Oc1[c]cc(CN)nc1 + [H]", "bond_dissociation_enthalpy_kj_per_mol": 472.7}
{"substituent": "ethynyl", "molecule": "C#Cc1ccc(CN)nc1", "product": "C#Cc1[c]cc(CN)nc1 + [H]", "bond_dissociation_enthalpy_kj_per_mol": 472.7}
{"substituent": "bromo", "molecule": "NCc1ccc(Br)cn1", "product": "NCc1c[c]c(Br)cn1 + [H]", "bond_dissociation_enthalpy_kj_per_mol": 473.0}
{"substituent": "trifluoromethyl", "molecule": "NCc1ccc(C(F)(F)F)cn1", "product": "NCc1c[c]c(C(F)(F)F)cn1 + [H]", "bond_dissociation_enthalpy_kj_per_mol": 473.1}
{"substituent": "methoxycarbonyl", "molecule": "COC(=O)c1ccc(CN)nc1", "product": "COC(=O)c1[c]cc(CN)nc1 + [H]", "bond_dissociation_enthalpy_kj_per_mol": 473.6}
{"substituent": "carboxy", "molecule": "NCc1ccc(C(=O)O)cn1", "product": "NCc1c[c]c(C(=O)O)cn1 + [H]", "bond_dissociation_enthalpy_kj_per_mol": 474.1}
{"substituent": "methylsulfonyl", "molecule": "CS(=O)(=O)c1ccc(CN)nc1", "product": "CS(=O)(=O)c1[c]cc(CN)nc1 + [H]", "bond_dissociation_enthalpy_kj_per_mol": 474.3}
{"substituent": "cyano", "molecule": "N#Cc1ccc(CN)nc1", "product": "N#Cc1[c]cc(CN)nc1 + [H]", "bond_dissociation_enthalpy_kj_per_mol": 474.8}
{"substituent": "chloro", "molecule": "NCc1ccc(Cl)cn1", "product": "NCc1c[c]c(Cl)cn1 + [H]", "bond_dissociation_enthalpy_kj_per_mol": 474.8}
{"substituent": "fluoro", "molecule": "NCc1ccc(F)cn1", "product": "NCc1c[c]c(F)cn1 + [H]", "bond_dissociation_enthalpy_kj_per_mol": 477.8}
{"substituent": "nitro", "molecule": "NCc1ccc([N+](=O)[O-])cn1", "product": "NCc1c[c]c([N+](=O)[O-])cn1 + [H]", "bond_dissociation_enthalpy_kj_per_mol": 480.2}